Vibrations, computed (isolated molecules, harmonic):

**CO[C@H](NC1CCC1)C(=O)O, C7H13NO3**

Harmonic vibrations (cm^-1): 42, 47, 74, 116, 139, 168, 176, 249, 294, 346, 372, 441, 525, 564, 624, 640, 722, 728, 776, 794, 797, 911, 929, 933, 944, 959, 1001, 1069, 1114, 1125, 1187, 1193, 1199, 1207, 1222, 1230, 1252, 1256, 1264, 1277, 1302, 1329, 1374, 1384, 1414, 1476, 1482, 1492, 1496, 1514, 1521, 1524, 1847, 2985, 3028, 3053, 3054, 3063, 3076, 3118, 3120, 3126, 3141, 3160, 3535, 3688
Zero-point energy: 129.0 kcal/mol
Entropy at 298.15 K (vibrations below 60 cm^-1 counted as 60): 444.5 J/(mol K)
Rotational constants (GHz): 1.997, 0.630, 0.547

**CO[C@H](NCF)C(=O)O, C4H8FNO3**

Harmonic vibrations (cm^-1): 52, 78, 118, 139, 171, 206, 265, 295, 384, 505, 529, 590, 622, 690, 721, 758, 929, 949, 974, 1056, 1120, 1187, 1207, 1208, 1228, 1237, 1303, 1347, 1388, 1404, 1426, 1479, 1499, 1522, 1525, 1533, 1851, 3027, 3036, 3089, 3118, 3156, 3162, 3562, 3710
Zero-point energy: 84.8 kcal/mol
Entropy at 298.15 K (vibrations below 60 cm^-1 counted as 60): 404.7 J/(mol K)
Rotational constants (GHz): 2.247, 1.165, 0.903